# Bonds broken and formed, computed (isolated molecules, 298.15 K, bond dissociation enthalpies in kcal/mol, machine-learned potential, ±0.5 kcal/mol)

COCC(=O)OC[N+](=O)[O-] + CCl -> COC[N+](=O)[O-] + COCC(=O)Cl; broken O-C in COCC(=O)OC[N+](=O)[O-] 98.1, C-Cl in CCl 83.6; formed O-C in COC[N+](=O)[O-] 83.4, C-Cl in COCC(=O)Cl 84.0; ΔH 181.7 - 167.4 = 14.3 kcal/mol